A relaxed molecule: calculated positions (Å); atoms in no particular order

atom x y z
N1 2.984 1.030 0.502
O2 3.378 1.903 1.257
H3 -3.421 -1.962 -0.367
H4 -3.384 -0.468 0.612
H5 1.266 2.193 0.111
C6 0.749 -0.021 0.126
H7 -0.947 0.241 1.414
H8 -1.110 0.993 -0.165
O9 3.623 0.053 0.145
N10 1.243 0.425 -1.180
C11 -2.967 -0.983 -0.252
C12 1.606 1.176 -0.006
H13 -3.190 -0.376 -1.131
H14 1.228 -0.894 0.549
O15 -0.892 -2.148 -0.387
C16 -0.725 0.112 0.351
C17 -1.475 -1.120 -0.127
H18 2.035 -0.150 -1.454

Bonds of each atom but hydrogen, with their lengths:
N1: O2 1.220, O9 1.221, C12 1.476
O2: N1 1.220
C6: N10 1.466, C12 1.478, H14 1.082, C16 1.497
O9: N1 1.221
N10: C6 1.466, C12 1.440, H18 1.016
C11: H3 1.085, H4 1.089, H13 1.091, C17 1.503
C12: N1 1.476, H5 1.079, C6 1.478, N10 1.440
O15: C17 1.210
C16: C6 1.497, H7 1.094, H8 1.091, C17 1.519
C17: C11 1.503, O15 1.210, C16 1.519

Double bonds: N1=O9, O15=C17

SMILES: CC(=O)C[C@H]1N[C@@H]1[N+](=O)[O-]

Atoms in the order of the SMILES: C11, C17, O15, C16, C6, N10, C12, N1, O9, O2